# Reaction thermochemistry (calculated, gas phase, 298.15 K, ±0.6 kcal/mol)

reaction	type	ΔH (kcal/mol)
CC(C)COCBr + chlorine (ClCl) ⇌ CC(C)COC(Cl)Br + hydrogen chloride (Cl)	chlorination of a saturated carbon	-28.1
CC(C)COCBr + hydrogen chloride (Cl) ⇌ CC(C)COCCl + hydrogen bromide (Br)	exchange of bromine for chlorine	1.9
CC(C)COCBr + methane (C) ⇌ isobutane (CC(C)C) + COCBr	exchange of groups with methane	5.8
CC(C)COCBr + chlorine (ClCl) ⇌ CC(C)C(Cl)OCBr + hydrogen chloride (Cl)	chlorination of a saturated carbon	-33.2
CC(C)COCBr + ammonia (N) ⇌ CC(C)COCN + hydrogen bromide (Br)	exchange of bromine for amino	1.8
O=C(CS)NO + water (O) ⇌ hydroxylamine (NO) + O=C(O)CS	hydrolysis of the C(=O)-N bond	4.6
O=C(CS)NO + chlorine (ClCl) ⇌ O=C(NO)C(S)Cl + hydrogen chloride (Cl)	chlorination of a saturated carbon	-24.1
O=C(CS)NO + methane (C) ⇌ CC(=O)NO + methanethiol (CS)	exchange of groups with methane	2.5
O=C(CS)NO + methane (C) ⇌ CCS + O=CNO	exchange of groups with methane	8.9
C=Cc1cc(C=O)on1 + hydrogen ([H][H]) ⇌ C=Cc1cc(CO)on1	hydrogenation of the C=O bond	-17.5
C=Cc1cc(C=O)on1 + methanol (CO) ⇌ C=Cc1cc(C(O)OC)on1	addition of methanol to the carbonyl group	-10.5
C=Cc1cc(C=O)on1 + water (O) ⇌ C=Cc1cc(C(O)O)on1	hydration of the carbonyl group	-5.6
C=Cc1cc(C=O)on1 + water (O) ⇌ CC(O)c1cc(C=O)on1	addition of water to the C=C bond	-9.5
C=Cc1cc(C=O)on1 + hydrogen chloride (Cl) ⇌ O=Cc1cc(CCCl)no1	addition of hydrogen chloride to the C=C bond	-12.7
C=Cc1cc(C=O)on1 + methylamine (CN) ⇌ C=Cc1cc(C=NC)on1 + water (O)	imine formation with methylamine	-7.7
C=Cc1cc(C=O)on1 + hydrogen ([H][H]) ⇌ CCc1cc(C=O)on1	hydrogenation of the C=C bond	-29.1
C=Cc1cc(C=O)on1 + 1,3-butadiene (C=CC=C) ⇌ O=Cc1cc(C2CC=CCC2)no1	Diels-Alder reaction with 1,3-butadiene	-38.6
O=C(CO)CC(O)F ⇌ O=C(C=CF)CO + water (O)	loss of water	19.5
O=C(CO)CC(O)F + chlorine (ClCl) ⇌ O=C(CC(O)F)C(O)Cl + hydrogen chloride (Cl)	chlorination of a saturated carbon	-30.0
O=C(CO)CC(O)F + chlorine (ClCl) ⇌ O=C(CO)C(Cl)C(O)F + hydrogen chloride (Cl)	chlorination of a saturated carbon	-23.9
O=C(CO)CC(O)F + methanol (CO) ⇌ COC(O)(CO)CC(O)F	addition of methanol to the carbonyl group	-9.2
O=C(CO)CC(O)F + methane (C) ⇌ CC(=O)CO + CC(O)F	exchange of groups with methane	2.1
O=C(CO)CC(O)F + hydrogen ([H][H]) ⇌ OCC(O)CC(O)F	hydrogenation of the C=O bond	-14.4
O=C(CO)CC(O)F ⇌ O=C(F)CC(=O)CO + hydrogen ([H][H])	loss of hydrogen from the alcohol	13.0
O=C(CO)CC(O)F + methylamine (CN) ⇌ CN=C(CO)CC(O)F + water (O)	imine formation with methylamine	-0.2
CP(C)CC(F)C=O + hydrogen peroxide (OO) ⇌ CP(C)CC(F)C(=O)O + water (O)	oxidation of the C(=O)-H group with hydrogen peroxide	-86.4
CP(C)CC(F)C=O + water (O) ⇌ CP(C)CC(F)C(O)O	hydration of the carbonyl group	-9.6
CP(C)CC(F)C=O + hydroxylamine (NO) ⇌ CP(C)CC(F)C=NO + water (O)	oxime formation	-13.7
CP(C)CC(F)C=O + methylamine (CN) ⇌ CN=CC(F)CP(C)C + water (O)	imine formation with methylamine	-6.1
CP(C)CC(F)C=O + methanol (CO) ⇌ COC(O)C(F)CP(C)C	addition of methanol to the carbonyl group	-13.5
CP(C)CC(F)C=O + hydrogen ([H][H]) ⇌ CP(C)CC(F)CO	hydrogenation of the C=O bond	-20.8
CP(C)CC(F)C=O + methane (C) ⇌ formaldehyde (C=O) + CC(F)CP(C)C	exchange of groups with methane	6.3
CP(C)CC(F)C=O + chlorine (ClCl) ⇌ CP(C)C(Cl)C(F)C=O + hydrogen chloride (Cl)	chlorination of a saturated carbon	-27.8
COCSC + chlorine (ClCl) ⇌ COCSCCl + hydrogen chloride (Cl)	chlorination of a saturated carbon	-27.6
COCSC + hydrogen peroxide (OO) ⇌ COCS(C)=O + water (O)	oxidation of the sulfur atom with hydrogen peroxide	-49.3
COCSC + chlorine (ClCl) ⇌ CSCOCCl + hydrogen chloride (Cl)	chlorination of a saturated carbon	-32.2